Reaction energies (calculated, gas phase, 298.15 K, ±0.7 kcal/mol)

reaction: type, ΔH (kcal/mol)
- Nc1cnn[nH]1 + O[N+](=O)[O-] (nitric acid) -> Nc1[nH]nnc1[N+](=O)[O-] + O (water): nitration of the aromatic ring with nitric acid, -29.9
- Nc1cnn[nH]1 + ClCl (chlorine) -> Nc1[nH]nnc1Cl + Cl (hydrogen chloride): chlorination of the aromatic ring, -27.2
- Cc1ccc(ON=O)cc1 + ClCl (chlorine) -> Cc1ccc(ON=O)cc1Cl + Cl (hydrogen chloride): chlorination of the aromatic ring, -29.7
- Cc1ccc(ON=O)cc1 + ClCl (chlorine) -> Cc1ccc(ON=O)c(Cl)c1 + Cl (hydrogen chloride): chlorination of the aromatic ring, -27.4
- c1ncc2nn[nH]c2n1 + O[N+](=O)[O-] (nitric acid) -> O=[N+]([O-])c1ncnc2[nH]nnc12 + O (water): nitration of the aromatic ring with nitric acid, -21.3
- c1ncc2nn[nH]c2n1 + ClCl (chlorine) -> Clc1ncc2nn[nH]c2n1 + Cl (hydrogen chloride): chlorination of the aromatic ring, -28.7
- CC(=O)NCNC(=O)CC(=O)O + CO (methanol) -> COC(=O)CC(=O)NCNC(C)=O + O (water): esterification with methanol, -5.4
- Fc1cccc(CCl)c1 + O (water) -> OCc1cccc(F)c1 + Cl (hydrogen chloride): exchange of chlorine for hydroxyl, 5.7
- Fc1cccc(CCl)c1 + C (methane) -> CCl (chloromethane) + Cc1cccc(F)c1: exchange of groups with methane, 2.6
- CC(CN)NC(=O)c1ccccc1 + C (methane) -> CC (ethane) + NCCNC(=O)c1ccccc1: exchange of groups with methane, 5.8
- CC(CN)NC(=O)c1ccccc1 + O (water) -> CC(N)CN + O=C(O)c1ccccc1 (benzoic acid): hydrolysis of the C(=O)-N bond, 6.2
- CCc1cccnc1F + O[N+](=O)[O-] (nitric acid) -> CCc1c([N+](=O)[O-])ccnc1F + O (water): nitration of the aromatic ring with nitric acid, -25.1
- CCc1cccnc1F + ClCl (chlorine) -> CC(Cl)c1cccnc1F + Cl (hydrogen chloride): chlorination of a saturated carbon, -29.0
- CC(C)(C)C(=O)C=CCO + CN (methylamine) -> CN=C(C=CCO)C(C)(C)C + O (water): imine formation with methylamine, 1.9
- CC(C)(C)C(=O)C=CCO + Cl (hydrogen chloride) -> CC(C)(C)C(=O)C(Cl)CCO: addition of hydrogen chloride to the C=C bond, -12.3